Distorted molecules, computed positions (Å), displacements from the relaxed shape (Å), forces (kcal/mol/Å, ±0.2) and work on the way back, half of force times distance (kcal/mol). Atoms in the order of the SMILES, hydrogens last

O=C(O)C[C@@H]1C=C[C@H](OC(F)(F)F)C=C1

atom x y z dx dy dz Fx Fy Fz work
O1 -2.154 -3.228 0.238 0.000 0.000 0.000 0.5 -0.2 0.3 0.0
C2 -2.674 -2.162 0.039 0.000 0.000 0.000 -0.2 0.3 -0.2 0.0
O3 -3.963 -1.913 0.341 0.000 0.000 0.000 -0.5 -0.3 0.2 0.0
C4 -2.015 -0.961 -0.582 0.000 0.000 0.000 0.3 0.1 -1.4 0.0
C5 -0.496 -1.110 -0.715 0.000 0.000 0.000 -6.6 -6.4 -3.4 0.0
C6 0.160 -1.142 0.631 0.000 0.000 0.000 -52.0 -38.3 -38.8 0.0
C7 1.050 -0.268 0.920 -0.043 0.007 -0.099 80.2 19.8 130.4 8.1
C8 1.605 0.820 0.146 0.000 0.000 0.000 -2.7 17.3 -32.2 0.0
O9 1.314 2.086 0.825 0.000 0.000 0.000 -1.5 -4.2 1.6 0.0
C10 2.351 2.910 0.961 0.000 0.000 0.000 1.8 0.4 0.7 0.0
F11 1.940 4.019 1.549 0.000 0.000 0.000 -0.2 -0.4 -0.4 0.0
F12 2.908 3.242 -0.216 0.000 0.000 0.000 -0.3 -0.3 0.1 0.0
F13 3.338 2.386 1.703 0.000 0.000 0.000 -0.5 0.1 -0.4 0.0
C14 0.970 0.856 -1.204 0.000 0.000 0.000 3.3 7.3 -6.5 0.0
C15 0.036 -0.014 -1.585 0.000 0.000 0.000 -0.1 -0.6 1.1 0.0
H16 -4.322 -2.731 0.707 0.000 0.000 0.000 0.2 0.3 -0.1 0.0
H17 -2.471 -0.827 -1.566 0.000 0.000 0.000 -0.4 0.0 0.3 0.0
H18 -2.271 -0.076 0.001 0.000 0.000 0.000 -0.1 0.2 0.2 0.0
H19 -0.316 -2.073 -1.205 0.000 0.000 0.000 -0.3 0.4 -0.8 0.0
H20 -0.160 -1.924 1.306 0.000 0.000 0.000 3.1 2.8 1.5 0.0
H21 1.526 -0.336 2.009 0.000 0.000 0.000 -22.8 4.0 -52.9 0.0
H22 2.690 0.749 0.052 0.000 0.000 0.000 -0.9 -2.5 2.2 0.0
H23 1.303 1.636 -1.874 0.000 0.000 0.000 -0.5 0.2 -1.4 0.0
H24 -0.389 0.066 -2.579 0.000 0.000 0.000 0.0 0.1 -0.1 0.0

Sum of the work: 8.1 kcal/mol. Energy above the relaxed shape: 8.6 kcal/mol

CC#CCC(=O)/N=C\CCO

atom x y z dx dy dz Fx Fy Fz work
C1 -3.301 -0.410 -1.375 0.000 0.000 0.000 -0.9 0.8 -0.1 0.0
C2 -2.132 -1.136 -0.891 0.000 0.000 0.000 2.1 -1.3 0.8 0.0
C3 -1.171 -1.752 -0.500 0.000 0.000 0.000 -3.0 2.4 0.5 0.0
C4 0.033 -2.439 -0.032 0.000 0.000 0.000 -54.9 82.3 104.2 0.0
C5 1.073 -1.409 0.365 0.000 0.000 0.000 -1.1 1.5 3.1 0.0
O6 2.094 -1.232 -0.267 0.000 0.000 0.000 -0.5 -0.9 -0.4 0.0
N7 0.791 -0.740 1.556 0.000 0.000 0.000 0.4 0.7 -0.3 0.0
C8 0.583 0.514 1.564 0.000 0.000 0.000 0.0 -0.6 -0.3 0.0
C9 0.563 1.415 0.369 0.000 0.000 0.000 0.0 0.6 0.1 0.0
C10 1.850 2.244 0.305 0.000 0.000 0.000 0.0 -0.5 0.2 0.0
O11 3.016 1.462 0.412 0.000 0.000 0.000 -0.2 -0.1 -0.1 0.0
H12 -4.214 -0.960 -1.154 0.000 0.000 0.000 0.3 0.2 0.0 0.0
H13 -3.371 0.568 -0.900 0.000 0.000 0.000 0.0 -0.5 -0.2 0.0
H14 -3.243 -0.262 -2.451 0.000 0.000 0.000 -0.1 0.0 0.0 0.0
H15 -0.201 -3.059 0.832 0.000 0.000 0.000 -0.6 1.0 1.6 0.0
H16 0.404 -2.984 -0.724 -0.052 0.075 0.094 58.5 -85.9 -109.1 9.9
H17 0.442 0.977 2.538 0.000 0.000 0.000 -0.1 0.1 0.0 0.0
H18 0.451 0.830 -0.543 0.000 0.000 0.000 -0.1 0.1 0.0 0.0
H19 -0.287 2.096 0.442 0.000 0.000 0.000 0.1 -0.2 -0.1 0.0
H20 1.873 2.956 1.130 0.000 0.000 0.000 0.0 0.1 0.3 0.0
H21 1.841 2.817 -0.626 0.000 0.000 0.000 0.1 0.0 -0.3 0.0
H22 2.855 0.582 0.046 0.000 0.000 0.000 0.1 0.2 0.0 0.0

Sum of the work: 9.9 kcal/mol. Energy above the relaxed shape: 8.7 kcal/mol

C=CC/C=N\OC(=O)CF

atom x y z dx dy dz Fx Fy Fz work
C1 2.908 -1.831 0.599 0.193 0.202 -0.105 -369.4 46.2 310.3 47.3
C2 1.889 -1.022 0.705 0.024 0.005 0.188 26.4 97.4 -189.8 17.3
C3 0.644 -0.642 1.425 -0.040 0.113 0.015 11.8 -236.6 -64.3 14.1
C4 -0.557 -0.995 0.511 0.041 -0.067 -0.141 109.4 125.9 54.0 5.8
N5 -1.146 -0.229 -0.249 0.010 -0.149 -0.130 -2.9 70.0 -20.2 3.9
O6 -0.394 1.225 -0.064 -0.009 0.112 0.100 -8.0 -76.6 12.4 3.6
C7 -0.997 1.982 -0.894 -0.035 -0.091 0.056 90.4 189.0 -62.8 11.9
O8 -0.527 3.193 -1.171 -0.126 0.078 -0.089 -27.8 -128.8 51.2 5.6
C9 -2.191 1.667 -1.577 0.097 -0.047 0.011 -148.4 -56.8 -28.4 6.0
F10 -2.579 2.854 -2.285 0.146 0.067 0.028 -1.8 -60.7 18.5 1.9
H11 3.596 -2.198 0.253 0.047 -0.008 0.216 295.7 -134.8 -175.6 11.5
H12 2.440 -2.660 1.613 -0.163 0.060 0.080 52.6 31.7 -44.4 5.1
H13 1.952 -0.479 -0.505 -0.042 -0.130 -0.188 -13.9 -3.0 74.8 6.5
H14 0.676 0.149 1.919 -0.058 -0.117 0.131 0.5 174.0 74.1 5.3
H15 0.708 -1.419 2.239 0.015 0.025 -0.014 -18.9 6.5 -7.3 0.0
H16 -0.962 -1.834 0.701 0.171 0.034 -0.005 -64.2 -146.2 13.1 8.0
H17 -3.032 1.441 -0.603 -0.011 -0.028 0.219 47.0 16.8 -69.0 8.0
H18 -2.353 0.575 -2.337 -0.183 -0.279 -0.094 21.5 86.0 53.5 16.5

Sum of the work: 178.4 kcal/mol. Energy above the relaxed shape: 200.2 kcal/mol

COCC(=O)/C=C/NC(C)=O

atom x y z dx dy dz Fx Fy Fz work
C1 -0.549 -1.896 -2.790 0.069 -0.027 0.092 -151.3 54.6 -113.0 11.2
O2 0.169 -2.644 -1.997 0.047 -0.047 -0.075 15.8 -19.3 56.3 1.3
C3 1.250 -1.894 -1.668 -0.109 0.092 -0.017 128.5 -111.0 -48.7 11.7
C4 1.212 -0.734 -0.858 -0.048 -0.015 -0.046 -180.3 -63.2 78.5 -3.0
O5 2.097 -0.046 -0.853 -0.024 -0.184 0.058 184.7 150.5 -8.7 16.3
C6 0.111 -0.526 0.222 -0.020 0.103 0.099 4.5 -194.8 -146.4 17.3
C7 0.016 0.571 0.789 0.006 0.098 -0.092 -91.1 34.4 111.7 3.7
N8 -0.969 0.663 1.780 0.013 -0.022 -0.022 177.9 296.9 -34.1 1.7
C9 -1.197 1.850 2.562 -0.027 0.039 -0.025 -6.9 -51.3 19.3 1.1
C10 -0.142 2.984 2.277 0.042 0.050 -0.149 39.1 -157.0 439.9 35.9
O11 -2.084 1.804 3.459 0.021 -0.045 0.102 60.7 17.6 -62.6 3.0
H12 -0.071 -1.670 -3.804 -0.014 0.108 0.012 -6.1 -9.4 27.0 0.3
H13 -1.005 -0.809 -2.481 -0.139 0.056 0.043 34.0 -53.9 5.4 3.8
H14 -1.552 -2.502 -3.024 -0.017 -0.082 0.041 47.3 29.6 6.4 1.5
H15 1.979 -1.783 -2.600 0.078 -0.043 -0.031 -39.7 14.9 31.4 2.4
H16 1.998 -2.616 -1.126 0.048 0.091 -0.042 -33.2 26.1 -5.1 -0.5
H17 -0.643 -1.392 0.221 -0.075 0.059 0.047 23.1 36.2 12.7 -0.5
H18 0.714 1.277 0.722 -0.026 0.014 -0.048 54.8 68.1 -8.4 0.0
H19 -1.514 0.050 1.978 0.162 0.082 0.031 -184.1 -223.6 57.0 23.2
H20 -0.248 3.310 1.491 -0.044 -0.014 0.082 -28.7 144.2 -327.4 13.8
H21 0.957 2.599 2.669 0.127 0.000 0.030 -63.0 18.6 -39.5 4.6
H22 -0.437 3.645 3.199 0.025 -0.073 0.078 14.1 -8.4 -51.8 1.5

Sum of the work: 150.3 kcal/mol. Energy above the relaxed shape: 138.2 kcal/mol